Computed conformers (isolated molecules, atoms numbered as in the SMILES, hydrogens last, ±0.1 kcal/mol)

F[C@@H]1[C@@H]2CCCC[C@@H]2N(CCCc2nn[nH]n2)CCC[C@H]1Cl

| conformer | shape | ΔE (kcal/mol) |
| --- | --- | --- |
| 1 | C8-N9-C10-C11 64°; N9-C10-C11-C12 -179°; C10-C11-C12-C13 64°; C11-C12-C13-N14 49°; C2 on C3 equatorial; N9 on C8 axial | 0.00 |
| 2 | C8-N9-C10-C11 -170°; N9-C10-C11-C12 174°; C10-C11-C12-C13 177°; C11-C12-C13-N14 5°; C2 on C3 equatorial; N9 on C8 axial | 0.95 |
| 3 | C8-N9-C10-C11 63°; N9-C10-C11-C12 -176°; C10-C11-C12-C13 179°; C11-C12-C13-N14 -89°; C2 on C3 equatorial; N9 on C8 axial | 1.04 |
| 4 | C8-N9-C10-C11 63°; N9-C10-C11-C12 -175°; C10-C11-C12-C13 -63°; C11-C12-C13-N14 98°; C2 on C3 equatorial; N9 on C8 axial | 1.12 |
| 5 | C8-N9-C10-C11 -91°; N9-C10-C11-C12 -45°; C10-C11-C12-C13 -57°; C11-C12-C13-N14 -29°; C2 on C3 equatorial; N9 on C8 axial | 1.39 |

F[C@@H]1[C@@H]2CCCC[C@H]2N(CCCc2nn[nH]n2)CCC[C@@H]1Cl

| conformer | shape | ΔE (kcal/mol) |
| --- | --- | --- |
| 1 | C8-N9-C10-C11 -59°; N9-C10-C11-C12 -55°; C10-C11-C12-C13 -61°; C11-C12-C13-N14 -35°; C2 on C3 equatorial; N9 on C8 equatorial | 0.00 |
| 2 | C8-N9-C10-C11 -58°; N9-C10-C11-C12 -55°; C10-C11-C12-C13 -174°; C11-C12-C13-N14 86°; C2 on C3 equatorial; N9 on C8 equatorial | 0.93 |
| 3 | C8-N9-C10-C11 -161°; N9-C10-C11-C12 175°; C10-C11-C12-C13 175°; C11-C12-C13-N14 -66°; C2 on C3 equatorial; N9 on C8 equatorial | 2.29 |
| 4 | C8-N9-C10-C11 -54°; N9-C10-C11-C12 -170°; C10-C11-C12-C13 -175°; C11-C12-C13-N14 67°; C2 on C3 equatorial; N9 on C8 equatorial | 2.41 |
| 5 | C8-N9-C10-C11 -158°; N9-C10-C11-C12 -89°; C10-C11-C12-C13 -58°; C11-C12-C13-N14 108°; C2 on C3 equatorial; N9 on C8 equatorial | 4.34 |

OB(O)C(O)(O)C[C@@H]1CO1

| conformer | shape | ΔE (kcal/mol) |
| --- | --- | --- |
| 1 | H11-O1-B2-O3 1°; O1-B2-O3-H12 -175°; O1-B2-C4-O5 79°; B2-C4-O5-H13 -55°; B2-C4-O6-H14 31°; hydrogen bond O3-H···O10 1.78 Å; hydrogen bond O6-H···O1 2.21 Å | 0.00 |
| 2 | H11-O1-B2-O3 -179°; O1-B2-O3-H12 -4°; O1-B2-C4-O5 -131°; B2-C4-O5-H13 -22°; B2-C4-O6-H14 -87° | 3.98 |
| 3 | H11-O1-B2-O3 -5°; O1-B2-O3-H12 7°; O1-B2-C4-O5 159°; B2-C4-O5-H13 -175°; B2-C4-O6-H14 47° | 9.45 |
| 4 | H11-O1-B2-O3 2°; O1-B2-O3-H12 0°; O1-B2-C4-O5 -10°; B2-C4-O5-H13 36°; B2-C4-O6-H14 59° | 11.19 |
| 5 | H11-O1-B2-O3 -3°; O1-B2-O3-H12 3°; O1-B2-C4-O5 171°; B2-C4-O5-H13 -174°; B2-C4-O6-H14 -153° | 12.49 |

C=CCC[C@@H](C)CN

| conformer | shape | ΔE (kcal/mol) |
| --- | --- | --- |
| 1 | C1-C2-C3-C4 -124°; C2-C3-C4-C5 59°; C3-C4-C5-C6 58°; C4-C5-C7-N8 61°; C5-C7-N8-H22 -76° | 0.00 |
| 2 | C1-C2-C3-C4 122°; C2-C3-C4-C5 -60°; C3-C4-C5-C6 178°; C4-C5-C7-N8 -58°; C5-C7-N8-H22 60° | 0.08 |
| 3 | C1-C2-C3-C4 117°; C2-C3-C4-C5 173°; C3-C4-C5-C6 61°; C4-C5-C7-N8 61°; C5-C7-N8-H22 55° | 0.13 |
| 4 | C1-C2-C3-C4 122°; C2-C3-C4-C5 -59°; C3-C4-C5-C6 175°; C4-C5-C7-N8 179°; C5-C7-N8-H22 -169° | 0.14 |
| 5 | C1-C2-C3-C4 -117°; C2-C3-C4-C5 176°; C3-C4-C5-C6 64°; C4-C5-C7-N8 173°; C5-C7-N8-H22 -56° | 0.19 |